Tautomeric equilibria, computed (gas phase, 298.15 K, machine-learned potential, ±2 kJ/mol)

tautomer A,tautomer B,ΔH (A to B) (kJ/mol),ΔG (A to B) (kJ/mol),B at equilibrium (%)
C=CC(CC)OC(=O)CC(C)C,C=CC(CC)OC(O)=CC(C)C,112.5,111.4,<1